Relaxed molecules: calculated positions (Å); atoms in no particular order

atom x y z
H1 1.034 1.429 -2.598
C2 0.023 -0.578 0.764
H3 -0.983 -1.121 3.170
C4 0.549 0.692 5.340
C5 -0.535 0.300 -3.614
C6 0.067 -0.269 -1.646
H7 -1.539 1.184 -1.883
H8 -0.601 -0.629 -4.174
C9 0.046 -0.770 3.170
H10 1.032 0.675 2.020
H11 -2.128 -0.469 -2.175
O12 -0.522 -1.664 0.678
H13 1.678 -0.103 -3.225
C14 -1.273 0.196 -2.260
C15 0.794 0.389 -2.828
H16 0.142 -1.352 -1.687
N17 0.256 0.036 1.977
H18 0.747 1.272 6.208
H19 -0.791 1.130 -4.266
C20 0.309 0.030 4.363
H21 0.556 1.136 -0.184
N22 0.456 0.144 -0.323
H23 0.683 -1.657 3.173

Bonds of each atom but hydrogen, with their lengths:
C2: O12 1.218, N17 1.379, N22 1.375
C4: H18 1.063, C20 1.204
C5: H8 1.087, C14 1.546, C15 1.547, H19 1.086
C6: C14 1.546, C15 1.536, H16 1.086, N22 1.440
C9: H3 1.087, N17 1.455, C20 1.460, H23 1.092
O12: C2 1.218
C14: C5 1.546, C6 1.546, H7 1.090, H11 1.086
C15: H1 1.092, C5 1.547, C6 1.536, H13 1.087
N17: C2 1.379, C9 1.455, H10 1.006
C20: C4 1.204, C9 1.460
N22: C2 1.375, C6 1.440, H21 1.007

Double bond: C2=O12
Triple bond: C4#C20

SMILES: C#CCNC(=O)NC1CCC1

Atoms in the order of the SMILES: C4, C20, C9, N17, C2, O12, N22, C6, C14, C5, C15

---

atom x y z
N1 1.420 -0.374 0.091
C2 1.516 1.859 -0.916
O3 2.860 -0.016 -1.589
N4 -1.213 -0.939 0.093
H5 1.023 0.303 1.977
H6 -0.633 -0.993 -0.724
H7 1.851 -1.278 0.220
H8 1.825 2.404 -0.026
C9 -0.725 -0.305 1.182
O10 -1.357 -0.083 2.197
H11 0.429 1.893 -0.953
H12 1.943 2.322 -1.797
C13 2.011 0.442 -0.854
H14 -2.944 -1.658 0.977
N15 0.601 0.127 1.078
H16 -2.759 -2.033 -0.744
H17 -3.230 -0.403 -0.228
C18 -2.618 -1.271 0.016

Bonds of each atom but hydrogen, with their lengths:
N1: H7 1.010, C13 1.381, N15 1.377
C2: H8 1.088, H11 1.088, H12 1.083, C13 1.502
O3: C13 1.213
N4: H6 1.003, C9 1.351, C18 1.446
C9: N4 1.351, O10 1.216, N15 1.398
O10: C9 1.216
C13: N1 1.381, C2 1.502, O3 1.213
N15: N1 1.377, H5 1.009, C9 1.398
C18: N4 1.446, H14 1.086, H16 1.085, H17 1.090

Double bonds: O3=C13, C9=O10

SMILES: CNC(=O)NNC(C)=O

Atoms in the order of the SMILES: C18, N4, C9, O10, N15, N1, C13, C2, O3

---

atom x y z
H1 -3.358 2.401 2.044
C2 -0.256 2.306 -1.922
C3 -1.477 1.585 1.586
C4 -2.745 1.887 1.319
H5 -3.196 1.627 0.371
H6 -0.749 -1.115 1.455
C7 2.928 -2.460 1.619
H8 -0.521 -2.394 -2.060
O9 -1.412 0.413 -2.824
C10 -1.000 1.000 -1.831
H11 2.026 -0.300 0.461
H12 3.216 -3.386 2.095
H13 0.282 1.533 0.404
H14 3.693 -1.704 1.494
H15 0.941 -3.042 1.330
C16 1.200 -1.015 0.506
C17 1.681 -2.259 1.193
B18 0.756 -1.353 -0.978
H19 -0.562 3.005 -1.147
O20 1.391 -0.710 -2.002
C21 0.052 -0.382 1.314
H22 0.814 2.115 -1.821
H23 1.005 -0.862 -2.867
H24 -1.048 1.857 2.544
H25 0.412 -0.117 2.310
C26 -0.545 0.864 0.650
H27 -1.679 -0.405 -0.593
H28 -0.443 2.730 -2.903
N29 -1.181 0.473 -0.592
O30 -0.225 -2.292 -1.154

Bonds of each atom but hydrogen, with their lengths:
C2: C10 1.506, H19 1.088, H22 1.092, H28 1.085
C3: C4 1.331, H24 1.084, C26 1.505
C4: H1 1.080, C3 1.331, H5 1.082
C7: H12 1.080, H14 1.083, C17 1.333
O9: C10 1.225
C10: C2 1.506, O9 1.225, N29 1.359
C16: H11 1.093, C17 1.500, B18 1.585, C21 1.540
C17: C7 1.333, H15 1.086, C16 1.500
B18: C16 1.585, O20 1.366, O30 1.369
O20: B18 1.366, H23 0.959
C21: H6 1.095, C16 1.540, H25 1.092, C26 1.533
C26: C3 1.505, H13 1.092, C21 1.533, N29 1.449
N29: C10 1.359, C26 1.449, H27 1.009
O30: H8 0.959, B18 1.369

Double bonds: C3=C4, C7=C17, O9=C10

C26 [C@@H]: H13, C21, N29 clockwise seen from C3
C16 [C@@H]: H11, C17, B18 clockwise seen from C21

SMILES: C=C[C@@H](C[C@@H](C=C)B(O)O)NC(C)=O

Atoms in the order of the SMILES: C4, C3, C26, C21, C16, C17, C7, B18, O30, O20, N29, C10, C2, O9

---

atom x y z
C1 0.756 -1.392 -0.455
O2 -1.691 1.867 1.832
H3 -0.204 -1.683 1.458
N4 -1.278 0.718 1.824
H5 -0.636 2.201 -0.278
C6 0.519 0.785 -1.436
O7 -1.478 -0.105 2.705
H8 0.722 1.473 -2.244
Cl9 1.374 -3.002 -0.529
C10 -0.237 1.203 -0.349
C11 1.019 -0.510 -1.497
C12 0.005 -1.007 0.645
H13 1.606 -0.841 -2.340
C14 -0.477 0.293 0.666

Bonds of each atom but hydrogen, with their lengths:
C1: Cl9 1.726, C11 1.390, C12 1.386
O2: N4 1.221
N4: O2 1.221, O7 1.222, C14 1.471
C6: H8 1.080, C10 1.388, C11 1.390
O7: N4 1.222
Cl9: C1 1.726
C10: H5 1.077, C6 1.388, C14 1.384
C11: C1 1.390, C6 1.390, H13 1.079
C12: C1 1.386, H3 1.078, C14 1.387
C14: N4 1.471, C10 1.384, C12 1.387

Double bond: O2=N4
Aromatic bonds: C1:C11, C1:C12, C6:C10, C6:C11, C10:C14, C12:C14

SMILES: O=[N+]([O-])c1cccc(Cl)c1

Atoms in the order of the SMILES: O2, N4, O7, C14, C10, C6, C11, C1, Cl9, C12

---

atom x y z
H1 1.168 -0.072 2.224
H2 1.876 1.506 1.814
C3 -0.540 -0.521 -1.288
O4 0.462 -0.520 -0.335
O5 -2.817 -0.822 -1.436
O6 -1.968 -0.752 0.565
H7 2.497 0.002 1.073
O8 0.003 1.655 0.038
N9 -1.896 -0.716 -0.645
H10 -0.616 0.415 -1.832
C11 0.616 0.671 0.334
C12 1.615 0.526 1.432
H13 -0.398 -1.371 -1.944

Bonds of each atom but hydrogen, with their lengths:
C3: O4 1.383, N9 1.513, H10 1.085, H13 1.083
O4: C3 1.383, C11 1.375
O5: N9 1.219
O6: N9 1.213
O8: C11 1.197
N9: C3 1.513, O5 1.219, O6 1.213
C11: O4 1.375, O8 1.197, C12 1.492
C12: H1 1.088, H2 1.084, H7 1.087, C11 1.492

Double bonds: O5=N9, O8=C11

SMILES: CC(=O)OC[N+](=O)[O-]

Atoms in the order of the SMILES: C12, C11, O8, O4, C3, N9, O5, O6

---

atom x y z
C1 0.098 2.149 -1.260
N2 0.620 -2.685 1.778
H3 -0.327 2.817 -0.504
H4 -0.289 0.215 -2.098
H5 0.525 -1.451 -0.500
H6 0.996 -3.167 0.986
H7 0.577 -3.156 2.663
C8 -0.726 0.169 -0.009
O9 1.466 1.899 -0.999
H10 -1.280 0.626 0.806
H11 -1.740 1.112 -1.626
H12 0.065 2.661 -2.219
C13 -0.719 0.860 -1.331
C14 -0.048 -0.946 0.269
O15 -0.661 -1.001 2.572
H16 1.524 1.422 -0.167
C17 -0.079 -1.525 1.640

Bonds of each atom but hydrogen, with their lengths:
C1: H3 1.095, O9 1.415, H12 1.088, C13 1.528
N2: H6 1.000, H7 1.003, C17 1.361
C8: H10 1.086, C13 1.492, C14 1.334
O9: C1 1.415, H16 0.961
C13: C1 1.528, H4 1.091, C8 1.492, H11 1.092
C14: H5 1.084, C8 1.334, C17 1.489
O15: C17 1.217
C17: N2 1.361, C14 1.489, O15 1.217

Double bonds: C8=C14, O15=C17

C14=C8 E: C17 and C13 on opposite sides

SMILES: NC(=O)/C=C/CCO

Atoms in the order of the SMILES: N2, C17, O15, C14, C8, C13, C1, O9